Geometry (calculated, gas phase, Å, at the energy minimum):

27
C10H15NO
H 2.8762 -0.5262 -2.0361
C 1.4123 0.3917 -0.7458
C -0.4071 -0.3047 2.1846
H -0.1374 -1.4381 0.4050
H 1.5818 -0.2738 0.0962
H 2.0375 1.2737 -0.6071
C -0.1019 0.9448 2.5352
C 1.0563 -1.5217 -2.2954
N -1.0183 0.4214 -0.1157
H -1.8661 2.7553 -0.8660
H -0.1678 1.7598 1.8298
H 1.6480 0.3967 -2.8882
H 0.3447 -2.2194 2.7979
H -1.3241 -1.9230 3.2507
C -1.4848 2.3633 -1.8060
C -0.8396 -0.6913 0.7942
H -0.1430 -3.4187 -2.6144
O -0.1576 1.8689 -1.6425
H -0.0200 -1.1202 4.1341
C -0.0201 0.8476 -0.7667
C -0.3454 -1.4505 3.1504
H -1.4107 3.1491 -2.5501
C 0.4170 -2.5305 -2.4588
H -1.8006 -1.2050 0.8732
C 1.8118 -0.2925 -2.0602
H 0.2052 1.1740 3.5464
H -2.1466 1.5693 -2.1447
SMILES: C#CCC/C(=N\CC(=C)C)OC

35
C13H14N2O3S3
C 4.5385 0.0912 0.8546
O -2.5528 2.7607 -0.6921
C 2.3132 -0.6200 1.2660
N 1.2260 -1.4365 1.4809
H -0.2221 1.5118 1.6790
H -1.8562 -0.6453 2.1822
C 2.8019 1.7539 1.2063
C -3.0352 2.2141 -1.6539
H 3.9601 -1.9826 0.9382
H -3.3986 -0.1757 -0.0068
H -3.5109 2.7912 -2.4628
C 3.6415 -0.9523 1.0103
C 4.1235 1.4301 0.9540
N -1.1466 -1.2406 1.7817
H -1.8286 0.6127 -0.0941
O -0.7990 -3.3196 0.4839
H -0.2312 1.1544 -1.6699
H 2.4917 2.7872 1.2788
C 0.1167 -0.6448 1.6150
S -1.7587 -2.2790 0.6636
H -2.4975 -2.0211 -1.5069
C -2.5220 -0.0251 -0.6404
H -3.9437 0.3719 -2.2473
H 4.8524 2.2182 0.8295
H 5.5778 -0.1281 0.6549
C 1.8712 0.7183 1.3585
C -2.9723 0.7196 -1.8933
H 0.4894 0.4063 -3.1011
S -1.8607 0.5271 -3.3299
C -0.3352 0.3474 -2.3941
H 1.1720 -2.4230 1.2923
O -3.0922 -2.5496 1.0874
C -1.8675 -1.3772 -0.8895
C 0.4538 0.6794 1.5755
S -0.1990 -1.2752 -1.6104
SMILES: O=C[C@@H]1C[C@H](S(=O)(=O)Nc2cc3ccccc3[nH]2)SCS1